**Calculated bond dissociation enthalpies (isolated molecules, 298.15 K, some bonds left out, ±0.4 kcal/mol)**

**CP(C)PCCC#N**

{"bond": "P-P", "radicals_formed": "C[P]C + N#CCC[PH]", "bond_dissociation_enthalpy_kcal_per_mol": 60.6}
{"bond": "C-P", "radicals_formed": "CP(C)[PH] + [CH2]CC#N", "bond_dissociation_enthalpy_kcal_per_mol": 69.2}
{"bond": "C-P", "radicals_formed": "[CH3] + C[P]PCCC#N", "bond_dissociation_enthalpy_kcal_per_mol": 71.2}
{"bond": "C-C", "radicals_formed": "[CH2]PP(C)C + [CH2]C#N", "bond_dissociation_enthalpy_kcal_per_mol": 77.4}
{"bond": "P-H", "radicals_formed": "CP(C)[P]CCC#N + [H]", "bond_dissociation_enthalpy_kcal_per_mol": 79.3}
{"bond": "C-H", "radicals_formed": "CP(C)PC[CH]C#N + [H]", "bond_dissociation_enthalpy_kcal_per_mol": 91.2}
{"bond": "C-H", "radicals_formed": "CP(C)P[CH]CC#N + [H]", "bond_dissociation_enthalpy_kcal_per_mol": 95.6}
{"bond": "C-H", "radicals_formed": "[CH2]P(C)PCCC#N + [H]", "bond_dissociation_enthalpy_kcal_per_mol": 97.3}
{"bond": "C-C", "radicals_formed": "[CH2]CPP(C)C + [C]#N", "bond_dissociation_enthalpy_kcal_per_mol": 119.4}

**CP(C)PCS(C)(=O)=O**

{"bond": "P-P", "radicals_formed": "C[P]C + CS(=O)(=O)C[PH]", "bond_dissociation_enthalpy_kcal_per_mol": 61.2}
{"bond": "C-S", "radicals_formed": "[CH2]PP(C)C + C[S](=O)=O", "bond_dissociation_enthalpy_kcal_per_mol": 67.4}
{"bond": "C-S", "radicals_formed": "CP(C)PC[S](=O)=O + [CH3]", "bond_dissociation_enthalpy_kcal_per_mol": 72.0}
{"bond": "C-P", "radicals_formed": "CP(C)[PH] + [CH2]S(C)(=O)=O", "bond_dissociation_enthalpy_kcal_per_mol": 72.4}
{"bond": "C-P", "radicals_formed": "[CH3] + C[P]PCS(C)(=O)=O", "bond_dissociation_enthalpy_kcal_per_mol": 72.9}
{"bond": "P-H", "radicals_formed": "CP(C)[P]CS(C)(=O)=O + [H]", "bond_dissociation_enthalpy_kcal_per_mol": 79.3}
{"bond": "C-H", "radicals_formed": "CP(C)P[CH]S(C)(=O)=O + [H]", "bond_dissociation_enthalpy_kcal_per_mol": 94.5}
{"bond": "C-H", "radicals_formed": "[CH2]P(C)PCS(C)(=O)=O + [H]", "bond_dissociation_enthalpy_kcal_per_mol": 97.7}
{"bond": "C-H", "radicals_formed": "[CH2]S(=O)(=O)CPP(C)C + [H]", "bond_dissociation_enthalpy_kcal_per_mol": 104.6}

**CPB(O)O**

{"bond": "C-P", "radicals_formed": "[CH3] + OB(O)[PH]", "bond_dissociation_enthalpy_kcal_per_mol": 72.3}
{"bond": "P-H", "radicals_formed": "C[P]B(O)O + [H]", "bond_dissociation_enthalpy_kcal_per_mol": 80.9}
{"bond": "B-P", "radicals_formed": "C[PH] + O[B]O", "bond_dissociation_enthalpy_kcal_per_mol": 82.2}
{"bond": "C-H", "radicals_formed": "[CH2]PB(O)O + [H]", "bond_dissociation_enthalpy_kcal_per_mol": 96.6}
{"bond": "O-H", "radicals_formed": "CPB([O])O + [H]", "bond_dissociation_enthalpy_kcal_per_mol": 100.0}
{"bond": "B-O", "radicals_formed": "CP[B]O + [OH]", "bond_dissociation_enthalpy_kcal_per_mol": 145.0}

**CPBr**

{"bond": "Br-P", "radicals_formed": "C[PH] + [Br]", "bond_dissociation_enthalpy_kcal_per_mol": 68.4}
{"bond": "C-P", "radicals_formed": "[CH3] + [PH]Br", "bond_dissociation_enthalpy_kcal_per_mol": 71.2}
{"bond": "P-H", "radicals_formed": "C[P]Br + [H]", "bond_dissociation_enthalpy_kcal_per_mol": 76.5}
{"bond": "C-H", "radicals_formed": "[CH2]PBr + [H]", "bond_dissociation_enthalpy_kcal_per_mol": 98.6}

**CPC**

{"bond": "C-P", "radicals_formed": "[CH3] + C[PH]", "bond_dissociation_enthalpy_kcal_per_mol": 72.9}
{"bond": "P-H", "radicals_formed": "C[P]C + [H]", "bond_dissociation_enthalpy_kcal_per_mol": 80.1}
{"bond": "C-H", "radicals_formed": "[CH2]PC + [H]", "bond_dissociation_enthalpy_kcal_per_mol": 97.5}

**CPC(=O)O**

{"bond": "C-P", "radicals_formed": "C[PH] + O=[C]O", "bond_dissociation_enthalpy_kcal_per_mol": 71.6}
{"bond": "C-P", "radicals_formed": "[CH3] + O=C(O)[PH]", "bond_dissociation_enthalpy_kcal_per_mol": 75.4}
{"bond": "P-H", "radicals_formed": "C[P]C(=O)O + [H]", "bond_dissociation_enthalpy_kcal_per_mol": 80.5}
{"bond": "C-H", "radicals_formed": "[CH2]PC(=O)O + [H]", "bond_dissociation_enthalpy_kcal_per_mol": 98.9}
{"bond": "C-O", "radicals_formed": "CP[C]=O + [OH]", "bond_dissociation_enthalpy_kcal_per_mol": 102.0}

**CPC(C)C**

{"bond": "C-P", "radicals_formed": "C[PH] + C[CH]C", "bond_dissociation_enthalpy_kcal_per_mol": 69.2}
{"bond": "C-P", "radicals_formed": "[CH3] + CC(C)[PH]", "bond_dissociation_enthalpy_kcal_per_mol": 73.2}
{"bond": "P-H", "radicals_formed": "C[P]C(C)C + [H]", "bond_dissociation_enthalpy_kcal_per_mol": 80.9}
{"bond": "C-C", "radicals_formed": "C[CH]PC + [CH3]", "bond_dissociation_enthalpy_kcal_per_mol": 84.2}
{"bond": "C-H", "radicals_formed": "CP[C](C)C + [H]", "bond_dissociation_enthalpy_kcal_per_mol": 93.7}
{"bond": "C-H", "radicals_formed": "[CH2]PC(C)C + [H]", "bond_dissociation_enthalpy_kcal_per_mol": 97.4}
{"bond": "C-H", "radicals_formed": "[CH2]C(C)PC + [H]", "bond_dissociation_enthalpy_kcal_per_mol": 99.8}

**CPC(N)=O**

{"bond": "C-P", "radicals_formed": "C[PH] + N[C]=O", "bond_dissociation_enthalpy_kcal_per_mol": 66.6}
{"bond": "C-P", "radicals_formed": "[CH3] + NC(=O)[PH]", "bond_dissociation_enthalpy_kcal_per_mol": 74.6}
{"bond": "P-H", "radicals_formed": "C[P]C(N)=O + [H]", "bond_dissociation_enthalpy_kcal_per_mol": 79.6}
{"bond": "C-N", "radicals_formed": "CP[C]=O + [NH2]", "bond_dissociation_enthalpy_kcal_per_mol": 91.8}
{"bond": "C-H", "radicals_formed": "[CH2]PC(N)=O + [H]", "bond_dissociation_enthalpy_kcal_per_mol": 98.5}